Relaxed molecules, calculated positions (Å). Atoms in no particular order

H1: at (0.32, -1.65, 0.41)
H2: at (-1.10, -0.98, -0.44)
H3: at (2.39, 0.87, -3.10)
C4: at (-0.31, -0.77, 0.28)
H5: at (-2.87, -1.58, 2.76)
S6: at (-1.06, -0.37, 1.87)
C7: at (0.51, 0.42, -0.20)
C8: at (2.08, 1.16, -2.10)
H9: at (-1.77, -2.64, 1.85)
C10: at (-2.28, -1.68, 1.85)
C11: at (1.24, 0.07, -1.51)
H12: at (1.68, 1.62, 0.73)
O13: at (1.46, 0.69, 0.81)
H14: at (1.53, 2.10, -2.12)
O15: at (-0.27, 1.54, -0.48)
O16: at (1.15, -1.04, -1.99)
H17: at (-2.91, -1.56, 0.97)
H18: at (2.97, 1.31, -1.48)
O19: at (-1.81, 0.90, 1.64)
H20: at (-0.95, 1.59, 0.23)

SMILES: CC(=O)C(O)(O)C[S@](C)=O

H1: at (1.86, -0.54, -1.30)
H2: at (-0.31, -0.42, 0.84)
H3: at (0.12, 2.63, -0.14)
H4: at (-0.17, -1.94, 2.93)
S5: at (1.65, -1.69, 1.36)
C6: at (1.20, 0.04, -0.66)
H7: at (-0.45, 0.28, -2.04)
C8: at (0.46, -0.92, 0.26)
C9: at (-1.86, 2.30, -1.00)
O10: at (-1.59, 1.42, 0.09)
C11: at (0.52, -2.61, 2.42)
H12: at (1.83, 0.68, -0.04)
C13: at (-0.48, 1.91, -0.68)
H14: at (-2.34, 1.84, -1.85)
H15: at (0.86, 1.44, -2.25)
H16: at (-0.04, -3.34, 1.83)
H17: at (1.13, -3.13, 3.16)
Cl18: at (-0.43, -2.14, -0.72)
H19: at (-2.22, 3.28, -0.71)
C20: at (0.26, 0.91, -1.50)

SMILES: CS[C@H](Cl)CC[C@H]1CO1